Calculated conformers (isolated molecules, atoms numbered as in the SMILES, hydrogens last, ±0.4 kJ/mol)

CC(C)(C)[C@H]1C[C@@H]2CCC[C@@]2(CCCc2ccc3[nH]nnc3c2)C1:

conformer: shape | relative energy (kJ/mol)
1: C1-C2-C5-C6 -177°; C10-C11-C12-C13 69°; C11-C12-C13-C14 146°; C12-C13-C14-C15 -65°; C13-C14-C15-C16 -72° | 0.00
2: C1-C2-C5-C6 -57°; C10-C11-C12-C13 75°; C11-C12-C13-C14 -171°; C12-C13-C14-C15 63°; C13-C14-C15-C16 70° | 7.59
3: C1-C2-C5-C6 -177°; C10-C11-C12-C13 78°; C11-C12-C13-C14 -161°; C12-C13-C14-C15 65°; C13-C14-C15-C16 -105° | 8.44
4: C1-C2-C5-C6 64°; C10-C11-C12-C13 75°; C11-C12-C13-C14 -173°; C12-C13-C14-C15 -179°; C13-C14-C15-C16 80° | 10.39
5: C1-C2-C5-C6 -56°; C10-C11-C12-C13 73°; C11-C12-C13-C14 -178°; C12-C13-C14-C15 179°; C13-C14-C15-C16 -82° | 10.47

CNc1cc(C(=O)OC)ccc1OCCNC(C)=O:

1: C1-N2-C3-C4 -16°; C4-C5-C6-O7 1°; C5-C6-O8-C9 -180°; C11-C12-O13-C14 -9°; C12-O13-C14-C15 -173° | 0.00
2: C1-N2-C3-C4 -17°; C4-C5-C6-O7 180°; C5-C6-O8-C9 -180°; C11-C12-O13-C14 -4°; C12-O13-C14-C15 -172° | 3.22
3: C1-N2-C3-C4 14°; C4-C5-C6-O7 0°; C5-C6-O8-C9 180°; C11-C12-O13-C14 89°; C12-O13-C14-C15 129°; hydrogen bond N2-H···O19 1.99 Å | 6.37
4: C1-N2-C3-C4 18°; C4-C5-C6-O7 0°; C5-C6-O8-C9 179°; C11-C12-O13-C14 0°; C12-O13-C14-C15 -179° | 7.93
5: C1-N2-C3-C4 -17°; C4-C5-C6-O7 2°; C5-C6-O8-C9 -180°; C11-C12-O13-C14 2°; C12-O13-C14-C15 180° | 8.73

CC(C)CC(=O)c1ccc([N+](=O)[O-])cc1:

1: C1-C2-C4-C5 168°; C2-C4-C5-O6 -10°; C4-C5-C7-C8 -174°; C9-C10-N11-O12 -180° | 0.00
2: C1-C2-C4-C5 -179°; C2-C4-C5-O6 -107°; C4-C5-C7-C8 -168°; C9-C10-N11-O12 2° | 1.56
3: C1-C2-C4-C5 -64°; C2-C4-C5-O6 -69°; C4-C5-C7-C8 171°; C9-C10-N11-O12 178° | 4.20
4: C1-C2-C4-C5 63°; C2-C4-C5-O6 1°; C4-C5-C7-C8 -180°; C9-C10-N11-O12 1° | 6.39

N#CN(CS[C@]1(Br)CNC[C@@H](NO)C1)c1nnn[nH]1:

1: C2-N3-C4-S5 77°; N3-C4-S5-C6 -174°; C4-S5-C6-Br7 60°; C10-C11-N12-O13 -81°; C11-N12-O13-H29 130°; S5 on C6 equatorial; Br7 on C6 axial; N12 on C11 axial | 0.00
2: C2-N3-C4-S5 40°; N3-C4-S5-C6 69°; C4-S5-C6-Br7 174°; C10-C11-N12-O13 -163°; C11-N12-O13-H29 -116°; hydrogen bond N19-H···O13 2.02 Å | 2.15
3: C2-N3-C4-S5 -111°; N3-C4-S5-C6 65°; C4-S5-C6-Br7 167°; C10-C11-N12-O13 177°; C11-N12-O13-H29 123°; S5 on C6 equatorial; Br7 on C6 axial; N12 on C11 axial | 8.02
4: C2-N3-C4-S5 -52°; N3-C4-S5-C6 -79°; C4-S5-C6-Br7 -64°; C10-C11-N12-O13 53°; C11-N12-O13-H29 125° | 11.31
5: C2-N3-C4-S5 64°; N3-C4-S5-C6 78°; C4-S5-C6-Br7 172°; C10-C11-N12-O13 -179°; C11-N12-O13-H29 125° | 11.77

CO[C@H]1CC[C@]2(C(C)(C)C)CCC[C@H]2S1:

1: C1-O2-C3-C4 167°; C5-C6-C7-C8 -81°; O2 on C3 equatorial; C7 on C6 axial; C11 on C6 equatorial; C13 on C14 equatorial | 0.00
2: C1-O2-C3-C4 -59°; C5-C6-C7-C8 -80°; O2 on C3 equatorial; C7 on C6 axial; C11 on C6 equatorial; C13 on C14 equatorial | 9.40
3: C1-O2-C3-C4 89°; C5-C6-C7-C8 159°; O2 on C3 equatorial; C7 on C6 axial; C11 on C6 equatorial; C13 on C14 equatorial | 11.82
4: C1-O2-C3-C4 81°; C5-C6-C7-C8 68° | 20.42
5: C1-O2-C3-C4 -57°; C5-C6-C7-C8 -165° | 29.48

CO[C@H]1CC[C@]2(C(C)(C)C)CCC[C@@H]2S1:

1: C1-O2-C3-C4 174°; C5-C6-C7-C8 -50° | 0.00
2: C1-O2-C3-C4 -55°; C5-C6-C7-C8 69° | 7.73
3: C1-O2-C3-C4 85°; C5-C6-C7-C8 -50° | 8.91
4: C1-O2-C3-C4 169°; C5-C6-C7-C8 51° | 12.42
5: C1-O2-C3-C4 168°; C5-C6-C7-C8 176° | 14.33